Reaction thermochemistry, computed (isolated molecules, 298.15 K, from a machine-learned potential, ±0.6 kcal/mol)

{"reaction": "CCC(=O)O (propionic acid) + COCO ⇌ CCC(=O)OCOC + O (water)", "heat_of_reaction_kcal_per_mol": -0.9, "gibbs_energy_of_reaction_kcal_per_mol": 0.5, "log10_k": -0.4}
{"reaction": "CCC (propane) + COCOC=O ⇌ CCC(=O)OCOC + C (methane)", "heat_of_reaction_kcal_per_mol": -10.7, "gibbs_energy_of_reaction_kcal_per_mol": -9.2, "log10_k": 6.7}